**Vibrations of c1ccc2c(Cc3cnccc3COc3ncc[nH]3)cccc2c1, C20H17N3O (computed, isolated molecules, harmonic)**

Harmonic vibrations (cm^-1): 37, 44, 52, 60, 69, 83, 122, 143, 159, 180, 190, 214, 241, 301, 308, 339, 383, 411, 419, 433, 472, 474, 480, 513, 526, 538, 556, 591, 620, 629, 632, 663, 693, 725, 734, 740, 740, 783, 787, 792, 805, 808, 853, 854, 863, 870, 897, 915, 923, 953, 962, 978, 988, 990, 993, 998, 1017, 1030, 1051, 1067, 1088, 1091, 1095, 1135, 1160, 1174, 1179, 1185, 1188, 1214, 1229, 1232, 1260, 1263, 1270, 1288, 1294, 1306, 1329, 1348, 1384, 1388, 1407, 1412, 1430, 1446, 1473, 1489, 1501, 1521, 1525, 1532, 1553, 1558, 1608, 1614, 1627, 1640, 1645, 1671, 3024, 3066, 3067, 3123, 3152, 3171, 3172, 3173, 3186, 3187, 3190, 3200, 3200, 3211, 3265, 3293, 3656
Zero-point energy: 207.0 kcal/mol
Entropy at 298.15 K (vibrations below 60 cm^-1 counted as 60): 585.0 J/(mol K)
Rotational constants (GHz): 0.456, 0.199, 0.173